Electron affinities of radicals (computed, isolated molecules, 298.15 K, ±3 kJ/mol):

radical,anion,electron affinity (kJ/mol)
CN(C)CC([NH])CCl,CN(C)CC([NH-])CCl,121
[CH2]C(=O)CC(=O)CC(=O)c1ccccc1,[CH2-]C(=O)CC(=O)CC(=O)c1ccccc1,260
CC(=O)[CH]C(=O)CC(=O)c1ccccc1,CC(=O)[CH-]C(=O)CC(=O)c1ccccc1,290
CC(=O)CC(=O)[CH]C(=O)c1ccccc1,CC(=O)CC(=O)[CH-]C(=O)c1ccccc1,315